## Acidities (computed, isolated molecules, 298.15 K, ±2 kJ/mol)

### CS(=O)C(=N)CCl

ion formed	atom	deprotonation enthalpy (kJ/mol)
[CH2-]S(=O)C(=N)CCl	C	1502

### NCOC(=O)c1cccc(CN)c1

ion formed	atom	deprotonation enthalpy (kJ/mol)
[NH-]Cc1cccc(C(=O)OCN)c1	N	1614

### O=NOCC(O)CS

ion formed	atom	deprotonation enthalpy (kJ/mol)
O=NOCC(O)C[S-]	S	1408

### CC(C)COC(=O)c1cccc(N)c1

ion formed	atom	deprotonation enthalpy (kJ/mol)
CC(C)COC(=O)c1cccc([NH-])c1	N	1512

### ONc1ncc[nH]1

ion formed	atom	deprotonation enthalpy (kJ/mol)
ONc1ncc[n-]1	N	1434
O[N-]c1ncc[nH]1	N	1489
[O-]Nc1ncc[nH]1	O	1494

### C#Cc1nccc(OC)n1

ion formed	atom	deprotonation enthalpy (kJ/mol)
[C-]#Cc1nccc(OC)n1	C	1534